Reaction enthalpies from bond strengths, computed (isolated molecules, 298.15 K, bond dissociation enthalpies in kcal/mol, ±0.5 kcal/mol)

CCc1coc(C=O)n1 + water, O → O=Cc1nc(CCO)co1 + hydrogen, [H][H]: ΔH 20.4 kcal/mol
  broken: C-H in CCc1coc(C=O)n1 102.2, O-H in water, O 118.6
  formed: C-O in O=Cc1nc(CCO)co1 96.3, H-H in hydrogen, [H][H] 104.1